Conformers (calculated, isolated molecules, atoms numbered as in the SMILES, hydrogens last, from a machine-learned potential, ±0.004 eV):

**COC[C@@]1(SC)CC[C@H](Cc2ncccn2)S1**

conformer: shape, relative energy (eV)
- 1: C1-O2-C3-C4 176°; O2-C3-C4-S5 -59°; C3-C4-S5-C6 -172°; C8-C9-C10-C11 -175°; C9-C10-C11-N12 -60°, 0.000
- 2: C1-O2-C3-C4 177°; O2-C3-C4-S5 65°; C3-C4-S5-C6 -78°; C8-C9-C10-C11 66°; C9-C10-C11-N12 72°, 0.013
- 3: C1-O2-C3-C4 177°; O2-C3-C4-S5 -60°; C3-C4-S5-C6 -173°; C8-C9-C10-C11 68°; C9-C10-C11-N12 69°, 0.013
- 4: C1-O2-C3-C4 176°; O2-C3-C4-S5 66°; C3-C4-S5-C6 -76°; C8-C9-C10-C11 -60°; C9-C10-C11-N12 84°, 0.017
- 5: C1-O2-C3-C4 175°; O2-C3-C4-S5 53°; C3-C4-S5-C6 47°; C8-C9-C10-C11 65°; C9-C10-C11-N12 78°, 0.071

**COC[C@@]12C[C@H](P(C)C)[C@@H]1N(CO)C[C@@]2(O)C(=O)Oc1nnon1**

- 1: C1-O2-C3-C4 176°; O2-C3-C4-C5 87°; C5-C6-P7-C8 -175°; C10-N11-C12-O13 94°; N11-C12-O13-H42 -50°; hydrogen bond O13-H···O18 2.04 Å; hydrogen bond O16-H···O2 2.25 Å, 0.000
- 2: C1-O2-C3-C4 -169°; O2-C3-C4-C5 -163°; C5-C6-P7-C8 71°; C10-N11-C12-O13 -82°; N11-C12-O13-H42 -45°; hydrogen bond O16-H···O18 2.08 Å, 0.003
- 3: C1-O2-C3-C4 -174°; O2-C3-C4-C5 178°; C5-C6-P7-C8 -180°; C10-N11-C12-O13 57°; N11-C12-O13-H42 68°, 0.014
- 4: C1-O2-C3-C4 178°; O2-C3-C4-C5 83°; C5-C6-P7-C8 -162°; C10-N11-C12-O13 45°; N11-C12-O13-H42 52°; hydrogen bond O13-H···O18 1.93 Å, 0.039
- 5: C1-O2-C3-C4 90°; O2-C3-C4-C5 -177°; C5-C6-P7-C8 70°; C10-N11-C12-O13 -81°; N11-C12-O13-H42 -46°; hydrogen bond O16-H···O18 2.07 Å, 0.104

**COC[C@@]12C[C@H](P(C)C)[C@@H]1N(CO)C[C@]2(O)C(=O)Oc1nnon1**

- 1: C1-O2-C3-C4 177°; O2-C3-C4-C5 74°; C5-C6-P7-C8 68°; C10-N11-C12-O13 50°; N11-C12-O13-H42 47°; hydrogen bond O13-H···O16 1.96 Å; hydrogen bond O16-H···O18 2.01 Å, 0.000
- 2: C1-O2-C3-C4 -180°; O2-C3-C4-C5 -50°; C5-C6-P7-C8 79°; C10-N11-C12-O13 61°; N11-C12-O13-H42 174°; hydrogen bond O16-H···O13 1.80 Å, 0.015
- 3: C1-O2-C3-C4 -171°; O2-C3-C4-C5 88°; C5-C6-P7-C8 -161°; C10-N11-C12-O13 48°; N11-C12-O13-H42 51°; hydrogen bond O13-H···O16 1.95 Å; hydrogen bond O16-H···O2 2.28 Å, 0.047
- 4: C1-O2-C3-C4 168°; O2-C3-C4-C5 70°; C5-C6-P7-C8 74°; C10-N11-C12-O13 66°; N11-C12-O13-H42 170°; hydrogen bond O16-H···O13 1.85 Å, 0.098
- 5: C1-O2-C3-C4 -180°; O2-C3-C4-C5 73°; C5-C6-P7-C8 -176°; C10-N11-C12-O13 -77°; N11-C12-O13-H42 156°; hydrogen bond O16-H···O18 2.05 Å, 0.150

**COC[C@@]12CCN[C@@H]1CSCC2**

- 1: C1-O2-C3-C4 -180°; O2-C3-C4-C5 -177°; C3 on C4 axial; C5 on C4 equatorial; N7 on C8 axial, 0.000
- 2: C1-O2-C3-C4 179°; O2-C3-C4-C5 -61°; C3 on C4 axial; C5 on C4 equatorial; N7 on C8 axial, 0.029
- 3: C1-O2-C3-C4 177°; O2-C3-C4-C5 -50°; hydrogen bond N7-H···O2 2.20 Å, 0.055
- 4: C1-O2-C3-C4 -178°; O2-C3-C4-C5 -168°; C3 on C4 equatorial; C5 on C4 axial; N7 on C8 equatorial, 0.067
- 5: C1-O2-C3-C4 179°; O2-C3-C4-C5 70°, 0.082

**COC[C@@]12CCNC[C@@H]1[C@@H](C(N)=O)[C@@H](C(N)=O)N2**

- 1: C1-O2-C3-C4 -173°; O2-C3-C4-C5 72°; C9-C10-C11-N12 -172°; C10-C11-N12-H33 -26°; C10-C14-C15-N16 102°; C3 on C4 equatorial; N18 on C4 axial; C10 on C9 equatorial; hydrogen bond N12-H···O17 2.03 Å; hydrogen bond N16-H···O2 1.97 Å, 0.000
- 2: C1-O2-C3-C4 -176°; O2-C3-C4-C5 -62°; C9-C10-C11-N12 -150°; C10-C11-N12-H33 -25°; C10-C14-C15-N16 143°; hydrogen bond N12-H···O17 2.26 Å, 0.035
- 3: C1-O2-C3-C4 -173°; O2-C3-C4-C5 -59°; C9-C10-C11-N12 -152°; C10-C11-N12-H33 -27°; C10-C14-C15-N16 145°; hydrogen bond N12-H···O17 2.19 Å, 0.053
- 4: C1-O2-C3-C4 -178°; O2-C3-C4-C5 -59°; C9-C10-C11-N12 67°; C10-C11-N12-H33 171°; C10-C14-C15-N16 -38°; hydrogen bond N12-H···N18 2.14 Å, 0.129
- 5: C1-O2-C3-C4 -177°; O2-C3-C4-C5 -180°; C9-C10-C11-N12 41°; C10-C11-N12-H33 1°; C10-C14-C15-N16 -64°; hydrogen bond N12-H···O2 1.97 Å, 0.141

**COC[C@@]12CCNC[C@@H]1[C@H](C(N)=O)[C@H](C(N)=O)N2**

- 1: C1-O2-C3-C4 -179°; O2-C3-C4-C5 -70°; C9-C10-C11-N12 117°; C10-C11-N12-H33 23°; C10-C14-C15-N16 -151°; hydrogen bond N18-H···O13 2.22 Å, 0.000
- 2: C1-O2-C3-C4 -179°; O2-C3-C4-C5 -62°; C9-C10-C11-N12 -31°; C10-C11-N12-H33 14°; C10-C14-C15-N16 68°; C3 on C4 axial; N18 on C4 equatorial; C10 on C9 axial; hydrogen bond N12-H···N7 1.81 Å; hydrogen bond N16-H···O13 2.03 Å; hydrogen bond N18-H···O17 2.19 Å, 0.008
- 3: C1-O2-C3-C4 174°; O2-C3-C4-C5 55°; C9-C10-C11-N12 -30°; C10-C11-N12-H33 -179°; C10-C14-C15-N16 67°; C3 on C4 axial; N18 on C4 equatorial; C10 on C9 axial; hydrogen bond N12-H···N7 1.83 Å; hydrogen bond N16-H···O13 2.03 Å, 0.013
- 4: C1-O2-C3-C4 74°; O2-C3-C4-C5 42°; C9-C10-C11-N12 -29°; C10-C11-N12-H33 -180°; C10-C14-C15-N16 66°; C3 on C4 axial; N18 on C4 equatorial; C10 on C9 axial; hydrogen bond N12-H···N7 1.83 Å; hydrogen bond N16-H···O13 2.01 Å; hydrogen bond N18-H···O17 2.16 Å, 0.060
- 5: C1-O2-C3-C4 178°; O2-C3-C4-C5 69°; C9-C10-C11-N12 107°; C10-C11-N12-H33 172°; C10-C14-C15-N16 -120°; hydrogen bond N7-H···O13 2.12 Å, 0.083